**Calculated enthalpies of homolysis (isolated molecules, 298.15 K, some bonds left out, from a machine-learned potential, ±0.02 eV)**

CC(=O)CC(C)COC(C)=O:

bond: radicals formed | enthalpy of homolysis (eV)
- C-C: [CH3] + CC(=O)OCC(C)C[C]=O | 3.706
- C-C: C[C]=O + [CH2]C(C)COC(C)=O | 3.685
- C-C: [CH2]C(C)=O + C[CH]COC(C)=O | 3.663
- C-C: CC(=O)C[CH]COC(C)=O + [CH3] | 3.889
- C-C: C[CH]CC(C)=O + [CH2]OC(C)=O | 3.883
- C-O: [CH2]C(C)CC(C)=O + CC([O])=O | 3.926
- C-O: CC(=O)CC(C)C[O] + C[C]=O | 4.327
- C-C: CC(=O)CC(C)CO[C]=O + [CH3] | 4.109
- C-H: [CH2]C(=O)CC(C)COC(C)=O + [H] | 4.203
- C-H: CC(=O)[CH]C(C)COC(C)=O + [H] | 3.987
- C-H: C[C](COC(C)=O)CC(C)=O + [H] | 4.240
- C-H: [CH2]C(COC(C)=O)CC(C)=O + [H] | 4.409
- C-H: CC(=O)CC(C)[CH]OC(C)=O + [H] | 4.297
- C-H: [CH2]C(=O)OCC(C)CC(C)=O + [H] | 4.305

O=C(O)CC(=O)Nc1cccc([N+](=O)[O-])c1:

- C-O: O=[C]CC(=O)Nc1cccc([N+](=O)[O-])c1 + [OH] | 4.817
- C-C: O=[C]O + [CH2]C(=O)Nc1cccc([N+](=O)[O-])c1 | 3.878
- C-C: [CH2]C(=O)O + O=[C]Nc1cccc([N+](=O)[O-])c1 | 3.689
- C-N: O=[C]CC(=O)O + [NH]c1cccc([N+](=O)[O-])c1 | 3.846
- C-N: [NH]C(=O)CC(=O)O + O=[N+]([O-])c1c[c]ccc1 | 4.929
- O-H: [O]C(=O)CC(=O)Nc1cccc([N+](=O)[O-])c1 + [H] | 4.885
- C-H: O=C(O)[CH]C(=O)Nc1cccc([N+](=O)[O-])c1 + [H] | 4.039
- N-H: O=C(O)CC(=O)[N]c1cccc([N+](=O)[O-])c1 + [H] | 4.429
- C-H: O=C(O)CC(=O)Nc1[c]ccc([N+](=O)[O-])c1 + [H] | 4.931
- C-H: O=C(O)CC(=O)Nc1c[c]cc([N+](=O)[O-])c1 + [H] | 4.916
- C-H: O=C(O)CC(=O)Nc1cc[c]c([N+](=O)[O-])c1 + [H] | 5.039
- C-H: O=C(O)CC(=O)Nc1[c]c([N+](=O)[O-])ccc1 + [H] | 5.048
- C-N: O=C(O)CC(=O)Nc1c[c]ccc1 + O=[N+][O-] | 3.187

CCC(=O)C(=O)SC:

- C-C: [CH3] + [CH2]C(=O)C(=O)SC | 3.621
- C-C: [CH2]C + CSC(=O)[C]=O | 3.754
- C-C: CC[C]=O + CS[C]=O | 3.141
- C-S: CCC(=O)[C]=O + C[S] | 3.243
- C-S: CCC(=O)C(=O)[S] + [CH3] | 3.361
- C-H: [CH2]CC(=O)C(=O)SC + [H] | 4.437
- C-H: C[CH]C(=O)C(=O)SC + [H] | 3.882
- C-H: [CH2]SC(=O)C(=O)CC + [H] | 4.126

C=CC1CCC(OC)CC1:

- C-C: [CH]=C + COC1CC[CH]CC1 | 4.337
- C-O: C=CC1CC[CH]CC1 + C[O] | 3.755
- C-O: C=CC1CCC([O])CC1 + [CH3] | 3.631
- C-H: [CH]=CC1CCC(OC)CC1 + [H] | 4.815
- C-H: C=[C]C1CCC(OC)CC1 + [H] | 4.678
- C-H: C=C[C]1CCC(OC)CC1 + [H] | 3.634
- C-H: C=CC1[CH]CC(OC)CC1 + [H] | 4.302
- C-H: C=CC1C[CH]C(OC)CC1 + [H] | 4.306
- C-H: C=CC1CC[C](OC)CC1 + [H] | 4.124
- C-H: [CH2]OC1CCC(C=C)CC1 + [H] | 4.128

COC(O)(Cl)CC=O:

- C-O: C[O] + O=CC[C](O)Cl | 3.977
- C-O: CO[C](Cl)CC=O + [OH] | 4.406
- C-Cl: CO[C](O)CC=O + [Cl] | 3.637
- C-C: CO[C](O)Cl + [CH2]C=O | 3.641
- C-C: [CH2]C(O)(Cl)OC + [CH]=O | 3.745
- C-H: [CH2]OC(O)(Cl)CC=O + [H] | 4.324
- C-H: COC(O)(Cl)[CH]C=O + [H] | 4.029
- C-H: COC(O)(Cl)C[C]=O + [H] | 3.956

CS(=O)(=O)NC[N+](=O)[O-]:

- C-S: [CH3] + O=[N+]([O-])CN[S](=O)=O | 3.310
- N-S: C[S](=O)=O + [NH]C[N+](=O)[O-] | 3.208
- C-N: CS([NH])(=O)=O + [CH2][N+](=O)[O-] | 3.854
- C-H: [CH2]S(=O)(=O)NC[N+](=O)[O-] + [H] | 4.517
- N-H: CS(=O)(=O)[N]C[N+](=O)[O-] + [H] | 4.586
- C-H: CS(=O)(=O)N[CH][N+](=O)[O-] + [H] | 3.927
- C-N: [CH2]NS(C)(=O)=O + O=[N+][O-] | 2.471

C=CCC(N)C#N:

- C-C: [CH]=C + [CH2]C(N)C#N | 4.454
- C-C: [CH2]C=C + N#C[CH]N | 2.618
- C-N: C=CC[CH]C#N + [NH2] | 3.433
- C-C: C=CC[CH]N + [C]#N | 4.866
- C-H: [CH]=CCC(N)C#N + [H] | 4.833
- C-H: C=[C]CC(N)C#N + [H] | 4.721
- C-H: C=C[CH]C(N)C#N + [H] | 3.850
- C-H: C=CC[C](N)C#N + [H] | 3.665
- N-H: C=CCC([NH])C#N + [H] | 4.503